Conformers (calculated, gas phase, atoms numbered as in the SMILES, hydrogens last, machine-learned potential, ±0.4 kJ/mol)

C=C(C)[C@@H]1C(=O)OC[C@H]1C(F)(F)F:

conformer: shape, energy above the lowest (kJ/mol)
- 1: C1-C2-C4-C5 -122°; C8-C9-C10-F11 -56°, 0.00
- 2: C1-C2-C4-C5 107°; C8-C9-C10-F11 -56°, 2.95

C[C@@H]1C[C@@H]2[C@H]1C[C@@H](N)C[C@@](Cl)(C(N)=O)[C@@H]2Br:

- 1: C6-C7-N8-H28 -58°; C9-C10-C12-N13 -110°; C10-C12-N13-H32 -15°, 0.00
- 2: C6-C7-N8-H28 172°; C9-C10-C12-N13 168°; C10-C12-N13-H32 166°; hydrogen bond N8-H···O14 2.19 Å, 1.25
- 3: C6-C7-N8-H28 60°; C9-C10-C12-N13 -110°; C10-C12-N13-H32 -13°, 2.91
- 4: C6-C7-N8-H28 61°; C9-C10-C12-N13 -47°; C10-C12-N13-H32 -25°, 3.34
- 5: C6-C7-N8-H28 -66°; C9-C10-C12-N13 -117°; C10-C12-N13-H32 -14°, 6.03

C[C@@H]1C[C@H]2[C@@H]1C[C@@H](N)C[C@@](Cl)(C(N)=O)[C@@H]2Br:

- 1: C6-C7-N8-H28 -178°; C9-C10-C12-N13 -116°; C10-C12-N13-H32 -174°, 0.00
- 2: C6-C7-N8-H28 60°; C9-C10-C12-N13 -115°; C10-C12-N13-H32 -13°, 0.72
- 3: C6-C7-N8-H28 65°; C9-C10-C12-N13 -98°; C10-C12-N13-H32 -12°; hydrogen bond N8-H···O14 2.10 Å, 4.40
- 4: C6-C7-N8-H28 -57°; C9-C10-C12-N13 -111°; C10-C12-N13-H32 -176°, 6.26

C[C@@H]1C[C@H]2[C@@H]1C[C@@H](N)C[C@@](Cl)(C(N)=O)[C@H]2Br:

- 1: C6-C7-N8-H28 63°; C9-C10-C12-N13 -170°; C10-C12-N13-H32 174°, 0.00
- 2: C6-C7-N8-H28 -62°; C9-C10-C12-N13 -11°; C10-C12-N13-H32 8°, 1.42
- 3: C6-C7-N8-H28 58°; C9-C10-C12-N13 -35°; C10-C12-N13-H32 -168°, 2.96
- 4: C6-C7-N8-H28 -56°; C9-C10-C12-N13 -168°; C10-C12-N13-H32 27°, 3.95

O=C(c1ccncn1)[C@@H]1CCC[C@@H]2CSCC[C@H](Cl)[C@@]21CO:

- 1: O1-C2-C3-C4 -27°; O1-C2-C9-C10 61°; C18-C20-C21-O22 -56°; C20-C21-O22-H43 -100°; C2 on C9 equatorial; C14 on C13 equatorial; C18 on C20 axial; C21 on C20 equatorial; hydrogen bond O22-H···N8 1.98 Å, 0.00
- 2: O1-C2-C3-C4 3°; O1-C2-C9-C10 59°; C18-C20-C21-O22 -55°; C20-C21-O22-H43 -167°; C2 on C9 equatorial; C14 on C13 equatorial; C18 on C20 axial; C21 on C20 equatorial, 2.31
- 3: O1-C2-C3-C4 -1°; O1-C2-C9-C10 58°; C18-C20-C21-O22 -51°; C20-C21-O22-H43 -162°; C2 on C9 equatorial; C14 on C13 equatorial; C18 on C20 axial; C21 on C20 equatorial, 15.00
- 4: O1-C2-C3-C4 13°; O1-C2-C9-C10 39°; C18-C20-C21-O22 49°; C20-C21-O22-H43 -86°, 18.73

O=C(c1ccncn1)[C@@H]1CCC[C@@H]2CSCC[C@H](Cl)[C@]21CO:

- 1: O1-C2-C3-C4 15°; O1-C2-C9-C10 78°; C18-C20-C21-O22 43°; C20-C21-O22-H43 69°; C2 on C9 equatorial; C14 on C13 equatorial; C18 on C20 equatorial; C21 on C20 axial; hydrogen bond O22-H···O1 1.82 Å, 0.00
- 2: O1-C2-C3-C4 0°; O1-C2-C9-C10 55°; C18-C20-C21-O22 -162°; C20-C21-O22-H43 -161°; C2 on C9 equatorial; C14 on C13 equatorial; C18 on C20 equatorial; C21 on C20 axial, 15.30
- 3: O1-C2-C3-C4 13°; O1-C2-C9-C10 78°; C18-C20-C21-O22 80°; C20-C21-O22-H43 -62°, 20.83